Conformers, computed (gas phase, atoms numbered as in the SMILES, hydrogens last, ±0.1 kcal/mol)

**Fc1ccc([C@@H]2O[C@@H]2Oc2ccccc2)cc1**

conformer	shape	ΔE (kcal/mol)
1	C4-C5-C6-O7 -163°; O7-C8-O9-C10 83°; C8-O9-C10-C11 163°	0.00
2	C4-C5-C6-O7 -163°; O7-C8-O9-C10 -155°; C8-O9-C10-C11 4°	1.06

**Fc1ccc([C@@H]2O[C@H]2Oc2ccccc2)cc1**

conformer	shape	ΔE (kcal/mol)
1	C4-C5-C6-O7 19°; O7-C8-O9-C10 -85°; C8-O9-C10-C11 -163°	0.00
2	C4-C5-C6-O7 17°; O7-C8-O9-C10 161°; C8-O9-C10-C11 171°	1.22
3	C4-C5-C6-O7 18°; O7-C8-O9-C10 157°; C8-O9-C10-C11 -6°	1.24

**Fc1ccc([C@@H]2O[C@@H]2c2ccco2)cc1**

conformer	shape	ΔE (kcal/mol)
1	C4-C5-C6-O7 -3°; O7-C8-C9-C10 3°	0.00
2	C4-C5-C6-O7 -177°; O7-C8-C9-C10 -95°	0.30

**N#C[C@@H]1O[C@H]1C(N)=O**

conformer	shape	ΔE (kcal/mol)
1	O4-C5-C6-N7 7°; C5-C6-N7-H11 -176°	0.00
2	O4-C5-C6-N7 -139°; C5-C6-N7-H11 8°	2.38

**N#C[C@@H]1O[C@@H]1CF**

conformer	shape	ΔE (kcal/mol)
1	O4-C5-C6-F7 -168°	0.00
2	O4-C5-C6-F7 -45°	2.25

**N#C[C@@H]1O[C@H]1CO**

conformer	shape	ΔE (kcal/mol)
1	O4-C5-C6-O7 41°; C5-C6-O7-H12 -58°	0.00
2	O4-C5-C6-O7 -76°; C5-C6-O7-H12 62°	1.46
3	O4-C5-C6-O7 166°; C5-C6-O7-H12 -67°	2.72
4	O4-C5-C6-O7 161°; C5-C6-O7-H12 167°	2.76
5	O4-C5-C6-O7 -87°; C5-C6-O7-H12 179°	3.09